# Reaction thermochemistry (calculated, gas phase, 298.15 K, ±0.6 kcal/mol)

reaction: type | ΔH (kcal/mol)
C=CCC1C=C1 + Cl = ClCCCC1C=C1: addition of hydrogen chloride to the C=C bond | -14.9
C=CCC1C=C1CC(=O)O + CO = C=CCC1C=C1CC(=O)OC + O: esterification with methanol | -5.0
C=CCC1C=C1[N+](=O)[O-] + [H][H] = CCCC1C=C1[N+](=O)[O-]: hydrogenation of the C=C bond | -30.4
C=CCC1C=C1c1ccc(C#N)cc1 + O = C=CCC1C(O)C1c1ccc(C#N)cc1: addition of water to the C=C bond | -27.8
CC#CC1=CC1N + O = CC#CC1C(N)C1O: addition of water to the C=C bond | -29.0
CC#CC1=CC1Oc1ccccc1 + O = CC#CC1(O)CC1Oc1ccccc1: addition of water to the C=C bond | -25.6
CC#CC1C=C1C(N)=O + O = CC#CC1CC1(O)C(N)=O: addition of water to the C=C bond | -39.9
CC#CC1C=C1Cl + C = C#CC1C=C1Cl + CC: exchange of groups with methane | 7.0
CC#CC1C=C1S(C)=O + C = C#CC1C=C1S(C)=O + CC: exchange of groups with methane | 7.1
CC(=O)C1=CC1 + CO = COC(C)(O)C1=CC1: addition of methanol to the carbonyl group | -8.0
CC(=O)C1=CC1C(F)F + C = CC + O=CC1=CC1C(F)F: exchange of groups with methane | 10.7
CC(=O)C1=CC1P(C)C + NO = CC(=NO)C1=CC1P(C)C + O: oxime formation | -13.9